Bond lengths and angles, computed (isolated molecules, atoms numbered as in the SMILES, hydrogens last)

[SiH3]C/C=C/[C@@H]1CO1

| bond | length (Å) |
| --- | --- |
| Si1-C2 | 1.879 |
| C2-C3 | 1.494 |
| C3=C4 | 1.335 |
| C4-C5 | 1.470 |
| C5-C6 | 1.465 |
| C6-O7 | 1.426 |
| O7-C5 | 1.437 |

| angle | value (degrees) |
| --- | --- |
| Si1-C2-C3 | 111.2 |
| C2-C3-C4 | 125.0 |
| C3-C4-C5 | 122.9 |
| C4-C5-C6 | 121.4 |
| C4-C5-O7 | 116.1 |
| C6-C5-O7 | 58.9 |
| C5-C6-O7 | 59.6 |
| C6-O7-C5 | 61.5 |

[SiH3]C/C=C\[C@@H]1CO1

| bond | length (Å) |
| --- | --- |
| Si1-C2 | 1.878 |
| C2-C3 | 1.498 |
| C3=C4 | 1.338 |
| C4-C5 | 1.471 |
| C5-C6 | 1.466 |
| C6-O7 | 1.425 |
| O7-C5 | 1.439 |

| angle | value (degrees) |
| --- | --- |
| Si1-C2-C3 | 110.5 |
| C2-C3-C4 | 126.6 |
| C3-C4-C5 | 125.4 |
| C4-C5-C6 | 120.7 |
| C4-C5-O7 | 115.5 |
| C6-C5-O7 | 58.7 |
| C5-C6-O7 | 59.7 |
| C6-O7-C5 | 61.6 |

[SiH3]C/C=C/c1cccs1

| bond | length (Å) |
| --- | --- |
| Si1-C2 | 1.880 |
| C2-C3 | 1.493 |
| C3=C4 | 1.340 |
| C4-C5 | 1.452 |
| C5:C6 | 1.373 |
| C6:C7 | 1.421 |
| C7:C8 | 1.365 |
| C8:S9 | 1.714 |
| S9:C5 | 1.726 |

| angle | value (degrees) |
| --- | --- |
| Si1-C2-C3 | 111.3 |
| C2-C3-C4 | 124.4 |
| C3-C4-C5 | 125.9 |
| C4-C5-C6 | 126.6 |
| C4-C5-S9 | 123.0 |
| C6-C5-S9 | 110.4 |
| C5-C6-C7 | 113.3 |
| C6-C7-C8 | 112.3 |
| C7-C8-S9 | 111.7 |
| C8-S9-C5 | 92.3 |

COc1ccc(/C=C/Cl)cc1

| bond | length (Å) |
| --- | --- |
| C1-O2 | 1.415 |
| O2-C3 | 1.357 |
| C3:C4 | 1.390 |
| C4:C5 | 1.394 |
| C5:C6 | 1.392 |
| C6-C7 | 1.464 |
| C7=C8 | 1.334 |
| C8-Cl9 | 1.725 |
| C6:C10 | 1.404 |
| C10:C11 | 1.379 |
| C11:C3 | 1.399 |

| angle | value (degrees) |
| --- | --- |
| C1-O2-C3 | 116.8 |
| O2-C3-C4 | 124.7 |
| O2-C3-C11 | 115.7 |
| C4-C3-C11 | 119.6 |
| C3-C4-C5 | 119.3 |
| C4-C5-C6 | 121.9 |
| C5-C6-C7 | 118.9 |
| C5-C6-C10 | 117.7 |
| C7-C6-C10 | 123.4 |
| C6-C7-C8 | 125.5 |
| C7-C8-Cl9 | 122.1 |
| C6-C10-C11 | 121.1 |
| C10-C11-C3 | 120.3 |

COc1ccc(/C=C\Cl)cc1

| bond | length (Å) |
| --- | --- |
| C1-O2 | 1.415 |
| O2-C3 | 1.357 |
| C3:C4 | 1.396 |
| C4:C5 | 1.380 |
| C5:C6 | 1.405 |
| C6-C7 | 1.461 |
| C7=C8 | 1.337 |
| C8-Cl9 | 1.725 |
| C6:C10 | 1.396 |
| C10:C11 | 1.392 |
| C11:C3 | 1.392 |

| angle | value (degrees) |
| --- | --- |
| C1-O2-C3 | 117.0 |
| O2-C3-C4 | 115.9 |
| O2-C3-C11 | 124.6 |
| C4-C3-C11 | 119.5 |
| C3-C4-C5 | 119.8 |
| C4-C5-C6 | 121.9 |
| C5-C6-C7 | 117.0 |
| C5-C6-C10 | 117.4 |
| C7-C6-C10 | 125.5 |
| C6-C7-C8 | 132.9 |
| C7-C8-Cl9 | 126.8 |
| C6-C10-C11 | 121.3 |
| C10-C11-C3 | 120.1 |

OB(O)/C=C/Cl

| bond | length (Å) |
| --- | --- |
| O1-B2 | 1.361 |
| B2-O3 | 1.366 |
| B2-C4 | 1.557 |
| C4=C5 | 1.332 |
| C5-Cl6 | 1.725 |

| angle | value (degrees) |
| --- | --- |
| O1-B2-O3 | 118.1 |
| O1-B2-C4 | 119.0 |
| O3-B2-C4 | 122.9 |
| B2-C4-C5 | 120.1 |
| C4-C5-Cl6 | 123.5 |